Bond dissociation enthalpies (computed, gas phase, 298.15 K, some bonds left out, ±2 kJ/mol)

CCCOC(=O)C(O)C1CC1:

bond: radicals formed, bond dissociation enthalpy (kJ/mol)
C-H: CCCOC(=O)[C](O)C1CC1 + [H], 339
C-C: CCCOC(=O)[CH]O + [CH]1CC1, 358
C-O: CCCOC(=O)[CH]C1CC1 + [OH], 368
C-C: CCCO[C]=O + O[CH]C1CC1, 374
C-C: [CH2]C + [CH2]OC(=O)C(O)C1CC1, 378
C-C: [CH3] + [CH2]COC(=O)C(O)C1CC1, 381
C-H: CC[CH]OC(=O)C(O)C1CC1 + [H], 413
C-H: C[CH]COC(=O)C(O)C1CC1 + [H], 415
C-H: [CH2]CCOC(=O)C(O)C1CC1 + [H], 426
C-O: CCC[O] + O=[C]C(O)C1CC1, 429
C-H: CCCOC(=O)C(O)[C]1CC1 + [H], 453
C-H: CCCOC(=O)C(O)C1[CH]C1 + [H], 458
O-H: CCCOC(=O)C([O])C1CC1 + [H], 464

CCCOC(=O)C(O)CC:

C-C: CCCOC(=O)[CH]O + [CH2]C, 317
C-H: CCCOC(=O)[C](O)CC + [H], 348
C-C: [CH2]C + [CH2]OC(=O)C(O)CC, 376
C-O: CC[CH]C(=O)OCCC + [OH], 380
C-C: [CH3] + [CH2]COC(=O)C(O)CC, 381
C-C: CCCO[C]=O + CC[CH]O, 381
C-C: [CH2]C(O)C(=O)OCCC + [CH3], 381
C-O: [CH2]CC + CCC(O)C([O])=O, 387
C-H: CC[CH]OC(=O)C(O)CC + [H], 413
C-H: C[CH]COC(=O)C(O)CC + [H], 416
C-H: C[CH]C(O)C(=O)OCCC + [H], 419
C-H: [CH2]CC(O)C(=O)OCCC + [H], 423
C-O: CCC[O] + CCC(O)[C]=O, 426
C-H: [CH2]CCOC(=O)C(O)CC + [H], 426
O-H: CCCOC(=O)C([O])CC + [H], 462

CCCOC(=O)C(O)N(C)C:

C-N: CCCOC(=O)[CH]O + C[N]C, 287
C-N: CCCOC(=O)C(O)[N]C + [CH3], 340
C-H: CCCOC(=O)[C](O)N(C)C + [H], 343
C-O: CCCOC(=O)[CH]N(C)C + [OH], 343
C-C: CCCO[C]=O + CN(C)[CH]O, 366
C-C: [CH2]C + [CH2]OC(=O)C(O)N(C)C, 378
C-C: [CH3] + [CH2]COC(=O)C(O)N(C)C, 381
C-H: [CH2]N(C)C(O)C(=O)OCCC + [H], 396
C-H: CC[CH]OC(=O)C(O)N(C)C + [H], 414
C-H: C[CH]COC(=O)C(O)N(C)C + [H], 416
C-O: CCC[O] + CN(C)C(O)[C]=O, 425
C-H: [CH2]CCOC(=O)C(O)N(C)C + [H], 428
O-H: CCCOC(=O)C([O])N(C)C + [H], 461

CCCOC(=O)C(O)NC(C)=O:

C-H: CCCOC(=O)[C](O)NC(C)=O + [H], 334
C-O: CCCOC(=O)[CH]NC(C)=O + [OH], 344
C-N: CCCOC(=O)[CH]O + CC([NH])=O, 351
C-C: CCCO[C]=O + CC(=O)N[CH]O, 356
C-C: [CH2]C + [CH2]OC(=O)C(O)NC(C)=O, 377
C-C: CCCOC(=O)C(O)N[C]=O + [CH3], 380
C-C: [CH3] + [CH2]COC(=O)C(O)NC(C)=O, 381
C-O: [CH2]CC + CC(=O)NC(O)C([O])=O, 386
C-N: CCCOC(=O)C([NH])O + C[C]=O, 406
C-H: [CH2]C(=O)NC(O)C(=O)OCCC + [H], 413
C-H: CC[CH]OC(=O)C(O)NC(C)=O + [H], 413
C-H: C[CH]COC(=O)C(O)NC(C)=O + [H], 417
C-H: [CH2]CCOC(=O)C(O)NC(C)=O + [H], 427
C-O: CCC[O] + CC(=O)NC(O)[C]=O, 428
O-H: CCCOC(=O)C([O])NC(C)=O + [H], 457
N-H: CCCOC(=O)C(O)[N]C(C)=O + [H], 460